Bond strengths (calculated, isolated molecules, 298.15 K, machine-learned potential, ±0.5 kcal/mol)

C#CC1(Cl)CNOC1:

bond,radicals formed,bond dissociation enthalpy (kcal/mol)
C-C,[C]#C + Cl[C]1CNOC1,120.0
C-Cl,C#C[C]1CNOC1 + chlorine atom ([Cl]),69.4
C-H,[C]#CC1(Cl)CNOC1 + hydrogen atom ([H]),134.0
C-H,C#CC1(Cl)[CH]NOC1 + hydrogen atom ([H]),93.3
N-H,C#CC1(Cl)C[N]OC1 + hydrogen atom ([H]),80.5
C-H,C#CC1(Cl)[CH]ONC1 + hydrogen atom ([H]),91.4

C#CC1(F)CC1CO:

bond,radicals formed,bond dissociation enthalpy (kcal/mol)
C-C,[C]#C + OCC1C[C]1F,132.6
C-F,C#C[C]1CC1CO + fluorine atom ([F]),109.1
C-C,C#CC1(F)[CH]C1 + [CH2]O,97.5
C-O,C#CC1(F)CC1[CH2] + hydroxyl radical ([OH]),92.6
C-H,[C]#CC1(F)CC1CO + hydrogen atom ([H]),130.7
C-H,C#CC1(F)[CH]C1CO + hydrogen atom ([H]),109.7
C-H,C#CC1(F)C[C]1CO + hydrogen atom ([H]),108.3
C-H,C#CC1(F)CC1[CH]O + hydrogen atom ([H]),94.5
O-H,C#CC1(F)CC1C[O] + hydrogen atom ([H]),106.8

C#CC1(NC)CCC1:

bond,radicals formed,bond dissociation enthalpy (kcal/mol)
C-C,[C]#C + CN[C]1CCC1,118.5
C-N,C#C[C]1CCC1 + C[NH],73.5
C-N,C#CC1([NH])CCC1 + methyl radical ([CH3]),82.3
C-H,[C]#CC1(NC)CCC1 + hydrogen atom ([H]),132.2
N-H,C#CC1([N]C)CCC1 + hydrogen atom ([H]),95.4
C-H,C#CC1(N[CH2])CCC1 + hydrogen atom ([H]),94.2
C-H,C#CC1(NC)[CH]CC1 + hydrogen atom ([H]),102.0
C-H,C#CC1(NC)C[CH]C1 + hydrogen atom ([H]),100.5

C#CC1(O)CCCC1:

bond,radicals formed,bond dissociation enthalpy (kcal/mol)
C-C,[C]#C + O[C]1CCCC1,119.2
C-O,C#C[C]1CCCC1 + hydroxyl radical ([OH]),81.4
C-H,[C]#CC1(O)CCCC1 + hydrogen atom ([H]),133.0
O-H,C#CC1([O])CCCC1 + hydrogen atom ([H]),106.1
C-H,C#CC1(O)[CH]CCC1 + hydrogen atom ([H]),98.6
C-H,C#CC1(O)C[CH]CC1 + hydrogen atom ([H]),96.9